Calculated positions (Å) and forces (eV/Å, ±0.009), a distorted molecule. Atoms in the order of the SMILES, hydrogens last

CN(/C=C\[SiH3])CC(N)=O

Energy above the relaxed shape: 1.577 eV

21
positions, forces
C -0.622 1.355 0.271 -3.420 -1.077 -0.778
N 0.604 0.730 0.270 2.577 1.935 -2.860
C 0.891 -0.397 0.817 -3.883 -5.642 5.085
C -0.039 -1.241 1.621 3.209 4.526 -3.654
Si -1.749 -1.136 2.014 -2.784 1.608 -0.232
C 1.431 1.021 -0.855 2.634 3.378 -1.565
C 1.073 0.491 -2.220 -0.635 -3.767 -2.131
N 0.306 -0.694 -2.162 0.046 0.510 -0.147
O 1.522 0.843 -3.315 -0.497 0.619 2.039
H -0.569 2.347 -0.076 0.423 1.300 -0.177
H -1.375 0.855 -0.441 0.912 0.450 1.032
H -1.015 1.325 1.265 -0.475 0.151 0.538
H 1.869 -0.808 0.726 0.646 0.137 -0.320
H 0.499 -2.010 1.997 1.462 -2.474 1.270
H -2.605 -0.968 0.745 0.450 0.024 0.760
H -2.198 -2.385 2.561 -0.095 -0.695 0.474
H -2.240 0.006 2.985 0.563 -0.937 -0.774
H 2.524 0.741 -0.689 -1.481 0.111 -0.021
H 1.501 2.145 -1.109 -0.220 -1.344 0.980
H 0.070 -1.207 -3.041 0.476 0.953 1.395
H 0.038 -1.095 -1.254 0.091 0.235 -0.914